Geometry and vibrations, computed (gas phase, Å, at the energy minimum):

**C=C[C@@H](C(N)=O)c1ccccc1, C10H11NO**

Vibrational wavenumbers, cm⁻¹: 27, 45, 94, 104, 164, 222, 273, 297, 356, 386, 412, 469, 487, 555, 571, 626, 628, 658, 709, 715, 776, 864, 864, 912, 934, 943, 991, 1002, 1009, 1019, 1036, 1050, 1096, 1100, 1110, 1174, 1201, 1214, 1255, 1294, 1321, 1347, 1362, 1374, 1451, 1488, 1533, 1621, 1631, 1653, 1688, 1761, 3007, 3149, 3174, 3177, 3189, 3190, 3198, 3209, 3240, 3601, 3738
Zero-point energy: 118.3 kcal/mol
Entropy at 298.15 K (vibrations below 60 cm^-1 counted as 60): 436.7 J/(mol K)
Rotational constants (GHz): 1.541, 0.697, 0.587

23
C=C[C@@H](C(N)=O)c1ccccc1 C10H11NO
N 1.08 -0.49 2.40
H 1.69 0.52 -0.62
C -0.03 -1.33 0.38
H 1.76 -0.58 3.14
H -2.38 0.03 0.62
H -0.95 -1.76 0.81
H 1.25 2.88 -1.15
C 0.99 -1.52 1.52
H -1.02 3.83 -0.81
C -0.82 2.80 -0.57
C -1.58 0.66 0.23
C -0.31 0.11 0.05
C 0.17 -1.85 -2.07
H 0.46 -2.53 -2.86
C -1.84 1.99 -0.07
C 0.36 -2.18 -0.80
H -2.83 2.40 0.08
C 0.45 2.26 -0.76
C 0.70 0.93 -0.46
H 0.80 -3.13 -0.53
H 0.68 0.40 2.20
O 1.62 -2.55 1.65
H -0.26 -0.90 -2.37

**C=C[C@@H](CO)c1ccccc1, C10H12O**

Vibrational wavenumbers, cm⁻¹: 42, 76, 106, 127, 182, 260, 292, 323, 370, 406, 411, 460, 529, 620, 627, 693, 712, 771, 844, 858, 888, 926, 946, 987, 996, 1005, 1019, 1022, 1051, 1068, 1091, 1100, 1148, 1174, 1202, 1211, 1246, 1283, 1314, 1326, 1344, 1369, 1380, 1424, 1462, 1489, 1514, 1533, 1632, 1653, 1685, 3007, 3054, 3105, 3140, 3149, 3173, 3174, 3188, 3196, 3208, 3236, 3795
Zero-point energy: 122.4 kcal/mol
Entropy at 298.15 K (vibrations below 60 cm^-1 counted as 60): 420.9 J/(mol K)
Rotational constants (GHz): 2.192, 0.628, 0.603

23
C=C[C@@H](CO)c1ccccc1 C10H12O
H -0.94 1.04 4.19
C 0.64 0.81 1.19
C 0.16 0.67 -1.86
H 1.44 -1.21 -2.86
H 0.80 1.49 -1.54
C -1.40 -0.46 1.19
H 1.09 1.84 3.02
H -2.54 -0.43 3.00
C 0.01 -0.48 -0.90
C -0.39 0.71 -3.07
H 2.14 -0.77 -0.63
H -2.10 -1.11 0.67
C -0.75 0.75 3.17
H 1.53 1.16 0.70
C 0.39 1.19 2.51
H -0.23 1.55 -3.73
H -1.04 -0.08 -3.41
H -0.82 -1.10 -1.24
O 1.47 -1.93 -2.22
C -0.26 -0.02 0.52
C -1.65 -0.08 2.50
C 1.27 -1.36 -0.95
H 1.15 -2.18 -0.25

**C=C[C@@H](S)c1ccccc1, C9H10S**

Vibrational wavenumbers, cm⁻¹: 35, 76, 118, 169, 246, 261, 280, 360, 388, 409, 519, 572, 625, 671, 709, 755, 776, 846, 857, 914, 932, 934, 986, 988, 1006, 1011, 1020, 1051, 1098, 1149, 1174, 1200, 1205, 1246, 1290, 1319, 1342, 1369, 1458, 1490, 1532, 1634, 1652, 1684, 2698, 3082, 3144, 3166, 3175, 3180, 3189, 3199, 3209, 3240
Zero-point energy: 101.0 kcal/mol
Entropy at 298.15 K (vibrations below 60 cm^-1 counted as 60): 408.0 J/(mol K)
Rotational constants (GHz): 1.934, 0.742, 0.657

20
C=C[C@@H](S)c1ccccc1 C9H10S
C -1.03 1.69 -0.78
H -3.00 1.32 -1.42
H 2.80 -0.08 2.13
H 1.76 1.13 0.24
C 1.42 -1.72 2.05
C -0.43 0.39 -1.21
C 1.93 -0.50 1.63
C 0.23 -0.35 -0.08
H -1.14 -1.99 -0.16
C 0.31 -2.26 1.41
H 0.04 1.42 -3.30
S 0.82 0.67 -2.52
H -0.34 2.40 -0.31
H -0.10 -3.21 1.72
C -0.28 -1.57 0.35
C 1.35 0.18 0.57
H -1.22 -0.24 -1.63
H -2.70 2.96 -0.62
C -2.31 2.01 -0.95
H 1.88 -2.25 2.87

**C=C[C@@H]([SiH3])c1ccccc1, C9H12Si**

Vibrational wavenumbers, cm⁻¹: 40, 60, 97, 154, 159, 207, 263, 350, 376, 410, 510, 543, 596, 621, 628, 680, 710, 756, 809, 855, 862, 921, 923, 938, 959, 961, 968, 986, 1004, 1014, 1018, 1051, 1094, 1125, 1167, 1176, 1203, 1218, 1273, 1328, 1334, 1367, 1456, 1487, 1531, 1630, 1650, 1680, 2245, 2252, 2255, 3039, 3143, 3154, 3170, 3174, 3186, 3194, 3207, 3239
Zero-point energy: 110.7 kcal/mol
Entropy at 298.15 K (vibrations below 60 cm^-1 counted as 60): 423.0 J/(mol K)
Rotational constants (GHz): 1.948, 0.708, 0.652

22
C=C[C@@H]([SiH3])c1ccccc1 C9H12Si
C 0.34 2.44 2.22
C 0.67 1.43 1.42
Si 1.16 1.74 -1.30
H 2.47 1.07 -1.20
H 1.10 -3.40 -0.10
C 0.34 -2.64 -0.21
H 1.47 0.76 1.72
C 0.65 -1.31 0.01
H -1.20 -4.04 -0.75
H -0.45 3.13 1.96
H -2.37 0.08 -0.60
C 0.03 1.15 0.09
C -0.96 -3.00 -0.58
C -1.61 -0.68 -0.49
H -2.93 -2.29 -1.00
C -1.93 -2.02 -0.72
H 0.54 1.42 -2.61
C -0.31 -0.31 -0.12
H 1.67 -1.04 0.28
H -0.89 1.74 0.02
H 1.35 3.20 -1.20
H 0.85 2.60 3.16

**C=C[C@@H](c1ccccc1)C(F)F, C10H10F2**

Vibrational wavenumbers, cm⁻¹: 42, 68, 92, 101, 164, 213, 266, 330, 384, 412, 437, 471, 552, 575, 627, 634, 675, 713, 773, 858, 860, 929, 956, 982, 989, 1007, 1019, 1032, 1050, 1073, 1095, 1107, 1117, 1157, 1174, 1203, 1221, 1285, 1304, 1332, 1350, 1373, 1390, 1429, 1453, 1490, 1536, 1634, 1656, 1690, 3034, 3100, 3153, 3173, 3175, 3178, 3189, 3198, 3210, 3246
Zero-point energy: 110.0 kcal/mol
Entropy at 298.15 K (vibrations below 60 cm^-1 counted as 60): 431.6 J/(mol K)
Rotational constants (GHz): 1.504, 0.654, 0.549

22
C=C[C@@H](c1ccccc1)C(F)F C10H10F2
H 0.38 1.51 1.07
C 1.13 -0.78 -0.21
C -2.35 0.24 -1.35
C -2.56 1.41 -0.61
H -0.99 -1.36 -1.79
F 3.46 -0.64 -0.54
H -1.72 2.77 0.82
H -0.48 -0.93 2.08
C 0.49 -1.40 2.15
H 0.74 -1.89 3.09
C -1.57 1.86 0.25
H 1.13 -1.60 -0.95
H 2.44 0.97 0.00
H 2.32 -1.88 1.27
F 2.18 0.48 -1.90
H -3.11 -0.12 -2.02
C 2.31 0.08 -0.61
C -0.38 1.16 0.38
H -3.48 1.96 -0.72
C -0.16 -0.01 -0.35
C -1.16 -0.46 -1.21
C 1.37 -1.39 1.15

**C=C[C@@H](c1ccccc1)[N+](=O)[O-], C9H9NO2**

Vibrational wavenumbers, cm⁻¹: 31, 46, 67, 109, 162, 230, 271, 342, 357, 409, 467, 503, 570, 625, 642, 707, 730, 754, 810, 857, 871, 918, 939, 957, 986, 990, 1008, 1012, 1020, 1051, 1100, 1173, 1179, 1204, 1226, 1288, 1291, 1321, 1342, 1374, 1395, 1464, 1492, 1533, 1614, 1635, 1652, 1692, 3130, 3151, 3180, 3188, 3195, 3198, 3205, 3213, 3248
Zero-point energy: 103.1 kcal/mol
Entropy at 298.15 K (vibrations below 60 cm^-1 counted as 60): 430.7 J/(mol K)
Rotational constants (GHz): 1.509, 0.656, 0.603

21
C=C[C@@H](c1ccccc1)[N+](=O)[O-] C9H9NO2
O -0.06 -1.93 -2.51
H 1.87 2.94 0.32
C -0.15 0.27 -0.19
C 0.51 -1.91 0.90
H -2.25 0.38 -0.58
H -1.13 -1.61 -0.44
C -0.14 -2.82 1.62
N 0.62 -1.62 -1.54
C -1.35 0.94 -0.37
H 1.96 0.48 0.19
C -0.24 3.05 -0.05
H 1.52 -1.62 1.14
C -1.40 2.33 -0.30
H -0.28 4.13 0.01
O 1.84 -1.58 -1.51
H 0.32 -3.28 2.48
C 1.01 1.00 0.06
C -0.13 -1.24 -0.28
C 0.97 2.38 0.13
H -2.34 2.84 -0.45
H -1.15 -3.12 1.37